**Conformers (computed, gas phase, atoms numbered as in the SMILES, hydrogens last, machine-learned potential, ±0.1 kcal/mol)**

CS/C=C\C(=O)Cc1ccc(C)cc1

conformer: shape, relative energy (kcal/mol)
- 1: C1-S2-C3-C4 -170°; C3-C4-C5-O6 179°; C4-C5-C7-C8 -83°; C5-C7-C8-C9 143°, 0.00
- 2: C1-S2-C3-C4 -169°; C3-C4-C5-O6 179°; C4-C5-C7-C8 -81°; C5-C7-C8-C9 -35°, 0.00
- 3: C1-S2-C3-C4 -179°; C3-C4-C5-O6 -179°; C4-C5-C7-C8 178°; C5-C7-C8-C9 -89°, 0.24

COC(=O)[C@H](O)C(=O)OCC(F)(F)F

- 1: C1-O2-C3-O4 3°; O2-C3-C5-O6 -171°; C3-C5-O6-H19 -21°; C3-C5-C7-O8 85°; C5-C7-O9-C10 171°; hydrogen bond O6-H···O4 2.12 Å, 0.00
- 2: C1-O2-C3-O4 2°; O2-C3-C5-O6 -180°; C3-C5-O6-H19 -9°; C3-C5-C7-O8 -117°; C5-C7-O9-C10 -176°; hydrogen bond O6-H···O4 2.06 Å, 0.00
- 3: C1-O2-C3-O4 2°; O2-C3-C5-O6 -180°; C3-C5-O6-H19 -9°; C3-C5-C7-O8 -121°; C5-C7-O9-C10 179°; hydrogen bond O6-H···O4 2.07 Å, 0.31
- 4: C1-O2-C3-O4 0°; O2-C3-C5-O6 -175°; C3-C5-O6-H19 -17°; C3-C5-C7-O8 77°; C5-C7-O9-C10 177°; hydrogen bond O6-H···O4 2.09 Å, 0.45
- 5: C1-O2-C3-O4 0°; O2-C3-C5-O6 -173°; C3-C5-O6-H19 -18°; C3-C5-C7-O8 83°; C5-C7-O9-C10 176°; hydrogen bond O6-H···O4 2.10 Å, 0.49

NC(=O)[C@H](O)/C=C/C(=O)O

- 1: H11-N1-C2-O3 5°; N1-C2-C4-O5 -177°; C2-C4-O5-H14 -1°; C2-C4-C6-C7 116°; C6-C7-C8-O9 1°; hydrogen bond O5-H···O3 1.94 Å, 0.00
- 2: H11-N1-C2-O3 5°; N1-C2-C4-O5 173°; C2-C4-O5-H14 8°; C2-C4-C6-C7 -111°; C6-C7-C8-O9 -3°; hydrogen bond O5-H···O3 1.96 Å, 0.20
- 3: H11-N1-C2-O3 3°; N1-C2-C4-O5 174°; C2-C4-O5-H14 8°; C2-C4-C6-C7 -109°; C6-C7-C8-O9 -179°; hydrogen bond O5-H···O3 1.95 Å, 0.28
- 4: H11-N1-C2-O3 -7°; N1-C2-C4-O5 12°; C2-C4-O5-H14 85°; C2-C4-C6-C7 128°; C6-C7-C8-O9 180°, 1.42

CC(C)n1nc(Cl)nc1C(=O)N(c1nn[nH]n1)C(F)F

- 1: C1-C2-N4-N5 -74°; N8-C9-C10-O11 145°; C9-C10-N12-C13 -22°; C10-N12-C13-N14 -51°; C10-N12-C18-F19 -134°, 0.00
- 2: C1-C2-N4-N5 -70°; N8-C9-C10-O11 145°; C9-C10-N12-C13 -23°; C10-N12-C13-N14 -51°; C10-N12-C18-F19 -135°, 0.00
- 3: C1-C2-N4-N5 99°; N8-C9-C10-O11 -134°; C9-C10-N12-C13 21°; C10-N12-C13-N14 49°; C10-N12-C18-F19 129°, 1.74
- 4: C1-C2-N4-N5 50°; N8-C9-C10-O11 145°; C9-C10-N12-C13 -27°; C10-N12-C13-N14 -42°; C10-N12-C18-F19 -53°, 2.66
- 5: C1-C2-N4-N5 -51°; N8-C9-C10-O11 -145°; C9-C10-N12-C13 27°; C10-N12-C13-N14 -142°; C10-N12-C18-F19 -68°, 2.85